**Computed isomers (isolated molecules, 298.15 K)**

C10H14ClNO2 (±0.03 eV):

| isomer | enthalpy above the lowest of these (eV) |
| --- | --- |
| CO[C@](O)(CCl)Cc1ccc(N)cc1 | 0.221 |
| COc1ccc([C@](N)(O)CCCl)cc1 | 0.383 |
| CO[C@](O)(CCN)c1ccc(Cl)cc1 | 0.288 |
| N[C@](O)(CCO)Cc1ccc(Cl)cc1 | 0.000 |

C9H11NO3 (±0.01 eV):

| isomer | enthalpy above the lowest of these (eV) |
| --- | --- |
| C/N=C(\COC(C)=O)c1ccco1 | 0.047 |
| C/N=C(/COC(C)=O)c1ccco1 | 0.000 |

C11H8F3N3O2S (±0.04 eV):

| isomer | enthalpy above the lowest of these (eV) |
| --- | --- |
| COC(=O)c1nnnc2cc(SC)c(C(F)(F)F)cc12 | 2.047 |
| CC(=O)Nc1ccnc2ncc(S)c(OC(F)(F)F)c12 | 0.000 |
| O=C(c1cccc(CO)c1)[C@H](c1nnns1)C(F)(F)F | 1.868 |

C7H10O5S (±0.01 eV):

| isomer | enthalpy above the lowest of these (eV) |
| --- | --- |
| CC(=O)[C@H](O)/C=C/C(=O)S(C)(=O)=O | 0.000 |
| CC(=O)[C@H](O)/C=C\C(=O)S(C)(=O)=O | 0.109 |

C8H9NO3 (±0.02 eV):

| isomer | enthalpy above the lowest of these (eV) |
| --- | --- |
| N=C(CC(=O)O)Cc1ccco1 | 0.000 |
| COC(=O)C(=N)Cc1ccco1 | 0.594 |
| CC(=O)C/C(=N/O)c1ccco1 | 1.779 |
| CC(=O)OCC(=N)c1ccco1 | 0.341 |

C8H14N2O2SSi (±0.03 eV):

| isomer | enthalpy above the lowest of these (eV) |
| --- | --- |
| C[Si](C)(C)c1cnncc1S(C)(=O)=O | 1.285 |
| C[Si](C)(C)c1cc(S(N)(=O)=O)ccn1 | 0.000 |

C12H16O (±0.01 eV):

| isomer | enthalpy above the lowest of these (eV) |
| --- | --- |
| CC/C=C/[C@H](O)c1ccc(C)cc1 | 0.000 |
| CC/C=C\[C@H](O)c1ccc(C)cc1 | 0.071 |

C6H13N3O3 (±0.01 eV):

| isomer | enthalpy above the lowest of these (eV) |
| --- | --- |
| CO/C(C[N+](=O)[O-])=N\CN(C)C | 0.203 |
| CO/C(C[N+](=O)[O-])=N/CN(C)C | 0.000 |